Conformers of C=C[C@H]1C[C@](C(=O)Nc2cncc(CCl)c2)(S(N)(=O)=O)S[C@H]1C#N (calculated, gas phase, atoms numbered as in the SMILES, hydrogens last, from a machine-learned potential, ±0.4 kJ/mol):

conformer,shape,energy above the lowest (kJ/mol)
1,C1-C2-C3-C4 121°; C4-C5-C6-O7 -96°; C5-C6-N8-C9 -170°; C6-N8-C9-C10 169°; C12-C13-C14-Cl15 -96°; hydrogen bond N18-H···O7 2.18 Å,0.0
2,C1-C2-C3-C4 122°; C4-C5-C6-O7 -92°; C5-C6-N8-C9 -168°; C6-N8-C9-C10 -21°; C12-C13-C14-Cl15 -98°; hydrogen bond N18-H···O7 2.18 Å,2.3
3,C1-C2-C3-C4 19°; C4-C5-C6-O7 -59°; C5-C6-N8-C9 -176°; C6-N8-C9-C10 168°; C12-C13-C14-Cl15 -102°; hydrogen bond N18-H···O7 2.10 Å,4.2
4,C1-C2-C3-C4 1°; C4-C5-C6-O7 -91°; C5-C6-N8-C9 -167°; C6-N8-C9-C10 -18°; C12-C13-C14-Cl15 -95°; hydrogen bond N18-H···O7 2.17 Å,6.3
5,C1-C2-C3-C4 2°; C4-C5-C6-O7 -133°; C5-C6-N8-C9 174°; C6-N8-C9-C10 -158°; C12-C13-C14-Cl15 -99°,8.3